## Computed bond strengths of CSC(=O)CCC#N (gas phase, 298.15 K, from a machine-learned potential, ±0.02 eV)

{"bond": "C-S", "radicals_formed": "C[S] + N#CCC[C]=O", "bond_dissociation_enthalpy_ev": 3.286}
{"bond": "C-C", "radicals_formed": "[CH2]C(=O)SC + [CH2]C#N", "bond_dissociation_enthalpy_ev": 3.367}
{"bond": "C-S", "radicals_formed": "[CH3] + N#CCCC(=O)[S]", "bond_dissociation_enthalpy_ev": 3.395}
{"bond": "C-C", "radicals_formed": "CS[C]=O + [CH2]CC#N", "bond_dissociation_enthalpy_ev": 3.615}
{"bond": "C-H", "radicals_formed": "CSC(=O)C[CH]C#N + [H]", "bond_dissociation_enthalpy_ev": 4.054}
{"bond": "C-H", "radicals_formed": "CSC(=O)[CH]CC#N + [H]", "bond_dissociation_enthalpy_ev": 4.090}
{"bond": "C-H", "radicals_formed": "[CH2]SC(=O)CCC#N + [H]", "bond_dissociation_enthalpy_ev": 4.165}
{"bond": "C-C", "radicals_formed": "[CH2]CC(=O)SC + [C]#N", "bond_dissociation_enthalpy_ev": 5.221}